## Calculated deprotonation enthalpies (isolated molecules, 298.15 K, machine-learned potential, ±0.5 kcal/mol)

### O=C(O)C1CCCC1O

ion formed: atom | deprotonation enthalpy (kcal/mol)
- O=C([O-])C1CCCC1O: O | 334.9
- O=C(O)[C-]1CCCC1O: C | 360.0

### CC(=O)N=Cc1ccc(C)cc1

- [CH2-]C(=O)N=Cc1ccc(C)cc1: C | 360.9

### C#CC1CC(C(=O)O)OC1=O

- C#CC1CC(C(=O)[O-])OC1=O: O | 326.8
- C#C[C-]1CC(C(=O)O)OC1=O: C | 336.2
- C#CC1C[C-](C(=O)O)OC1=O: C | 355.5
- [C-]#CC1CC(C(=O)O)OC1=O: C | 361.7